Computed isomers (isolated molecules, 298.15 K)

**C13H20N2O6 (±0.3 kcal/mol)**

isomer: enthalpy above the lowest of these (kcal/mol)
CCO[C@@]1([C@@H](O)c2cnno2)C[C@H](C(=O)O)CC[C@H]1CO: 2.2
CCO[C@@]1([C@@H](O)c2cnno2)C[C@@H](C(=O)O)CC[C@@H]1CO: 0.0
CCO[C@@]1([C@@H](O)c2cnno2)C[C@@H](C(=O)O)CC[C@H]1CO: 3.6
CCO[C@@]1([C@@H](O)c2cnno2)C[C@H](C(=O)O)CC[C@@H]1CO: 0.9

**C9H16O2 (±0.2 kcal/mol)**

OC[C@@H]1CC[C@@H]2OCCC[C@@H]12: 0.0
OC[C@@H]1CC[C@H]2OCCC[C@@H]12: 1.7
OC[C@@H]1CC[C@@H]2OCCC[C@H]12: 1.3
OC[C@@H]1CC[C@H]2OCCC[C@H]12: 1.1

**C8H9BS (±0.5 kcal/mol)**

C#CCCBc1cccs1: 4.7
CC#CBCc1cccs1: 0.0
C#CCBCc1cccs1: 10.1

**C7H10O5 (±0.5 kcal/mol)**

O=C(O)C[C@@H](O)/C=C/C(=O)CO: 22.5
COCC(=O)OC(=O)CC(C)=O: 26.5
COC(=O)[C@@H]1C[C@@H](OC)OC1=O: 14.9
O=C(O)C[C@@H](O)C(=O)C[C@@H]1CO1: 35.4
CC(=O)OC[C@@H](C(C)=O)C(=O)O: 0.0

**C12H20N2O4SSi (±0.9 kcal/mol)**

CNc1ccc(S(C)(=O)=O)c([Si](C)(C)C)c1C(=O)NO: 0.0
C[Si](C)(CCCO)c1cc(/C=N\O)cc(S(N)(=O)=O)c1: 5.5

**C13H13F3O (±0.3 kcal/mol)**

FC(F)(F)c1ccc(/C=C\OCC2CC2)cc1: 0.1
FC(F)(F)c1ccc(/C=C/OCC2CC2)cc1: 0.0

**C14H16O2 (±0.3 kcal/mol)**

CC(=O)O/C=C(\Cc1ccccc1)C1CC1: 0.0
CC(=O)O/C=C(/Cc1ccccc1)C1CC1: 1.1

**C13H16N3O2PS2 (±0.3 kcal/mol)**

CC[P@@](C)c1cc([C@H](O)c2cnc(/C=N\O)c(S)n2)cs1: 2.5
CC[P@@](C)c1cc([C@H](O)c2cnc(/C=N/O)c(S)n2)cs1: 0.5
CC[P@@](C)c1cc([C@@H](O)c2cnc(/C=N\O)c(S)n2)cs1: 2.8
CC[P@@](C)c1cc([C@@H](O)c2cnc(/C=N/O)c(S)n2)cs1: 0.0